## Isomers, calculated (isolated molecules, 298.15 K)

### C14H22N2OS (±0.3 kcal/mol)

isomer: ΔH relative to the lowest isomer listed (kcal/mol)
C=C[C@]12C[C@H]3C[C@H](C(C)=O)N[C@H]3S[C@H]1CCCN2: 0.0
C=C[C@]12C[C@H]3C[C@@H](C(C)=O)N[C@H]3S[C@H]1CCCN2: 1.6
C=C[C@]12C[C@H]3C[C@H](C(C)=O)N[C@@H]3S[C@H]1CCCN2: 3.1

### C8H10O3 (±0.2 kcal/mol)

CC(=O)[C@H]1C[C@@H]1/C=C/C(=O)O: 0.0
CC(=O)[C@H]1C[C@H]1/C=C/C(=O)O: 1.8
CC(=O)[C@H]1C[C@@H]1/C=C\C(=O)O: 2.1
CC(=O)[C@H]1C[C@H]1/C=C\C(=O)O: 2.1

### C13H24N2O2S2 (±0.3 kcal/mol)

CS(=O)(=O)[C@H]1C[C@H](S)[C@@H]2NCN[C@@H]3CCCC[C@]32C1: 0.0
CS(=O)(=O)[C@H]1C[C@H](S)[C@@H]2NCN[C@@H]3CCCC[C@@]32C1: 1.1
CS(=O)(=O)[C@H]1C[C@H](S)[C@H]2NCN[C@H]3CCCC[C@@]32C1: 1.6
CS(=O)(=O)[C@H]1C[C@@H](S)[C@H]2NCN[C@H]3CCCC[C@]32C1: 5.9

### C9H17NO (±0.5 kcal/mol)

CC(=O)C[C@@H]1CC[C@H](N)CC1: 0.0
CC(=O)[C@@H]1CC[C@@H](CN)CC1: 1.3
CC(C)(C)[C@H]1CC[C@@H]1C(N)=O: 2.3
CC(=O)C[C@H]1CC[C@H](CN)C1: 5.8
CC(=O)[C@H]1CC[C@H](N(C)C)C1: 16.1
CN(C)/C=C/[C@H]1C[C@H]1CCO: 50.7

### C6H12S (±0.3 kcal/mol)

C=CCSCCC: 0.0
C=CCCCSC: 1.7
SCCC1CCC1: 3.7
CSCC1CCC1: 5.2
CCSCC1CC1: 7.0
CSCCC1CC1: 7.6

### C12H21NO4S (±0.3 kcal/mol)

CS(=O)(=O)[C@H]1CCC[C@H]2[C@H](CO/C=N/O)CC[C@@H]21: 0.0
CS(=O)(=O)[C@H]1CCC[C@H]2[C@H](CO/C=N/O)CC[C@H]21: 1.0
CS(=O)(=O)[C@H]1CCC[C@H]2[C@@H](CO/C=N/O)CC[C@H]21: 1.5
CS(=O)(=O)[C@H]1CCC[C@H]2[C@@H](CO/C=N\O)CC[C@H]21: 2.8

### C7H10F3N (±0.5 kcal/mol)

N#CCCCCCC(F)(F)F: 0.0
C=C[C@H](C)N/C=C/C(F)(F)F: 26.4
N=C(CC1CCC1)C(F)(F)F: 29.3
C=C/C=C/N(C)CC(F)(F)F: 31.0
FC(F)(F)C/N=C/C1CCC1: 31.2
FC(F)(F)C/C=N/CC1CC1: 32.5
FC(F)(F)C/N=C/CC1CC1: 33.5
FC(F)(F)/C=N/CC1CCC1: 36.7
NC/C=C(\C1CC1)C(F)(F)F: 37.3
C/N=C(\CC1CC1)C(F)(F)F: 38.0
C=C[C@H](CF)N/C=C/C(F)F: 42.0
CN(C)CC#CCC(F)(F)F: 50.2

### C8H2BrClN6O7 (±0.3 kcal/mol)

O=C[C@](Br)(OC(=O)/C(=N\c1nnc(Cl)o1)c1nnon1)C(=O)O: 0.0
O=C[C@](Br)(OC(=O)/C(=N/c1nnc(Cl)o1)c1nnon1)C(=O)O: 3.7